**Reaction thermochemistry, calculated (isolated molecules, 298.15 K, machine-learned potential, ±0.6 kcal/mol)**

reaction: type; ΔH (kcal/mol); Gibbs energy of reaction (kcal/mol)
- O=C1C=CC(=O)C(c2ccncc2)=C1 + BrBr → O=C1C=CC(=O)C(Br)(c2ccncc2)C1Br: addition of bromine to the C=C bond; -14.5; -2.5
- O=C1C=CC(=O)C(c2ccncc2)=C1 + C#N → N#CC1(O)C=CC(=O)C(c2ccncc2)=C1: addition of hydrogen cyanide to the carbonyl group; -3.5; 7.5
- O=C1C=CC(=O)C(c2ccncc2)=C1 + O → O=C1C=CC(=O)C(O)(c2ccncc2)C1: addition of water to the C=C bond; -5.7; 6.3
- O=C1C=CC(=O)C(c2ccncc2)=C1 + ClCl → O=C1C=CC(=O)C(c2ccncc2Cl)=C1 + Cl: chlorination of the aromatic ring; -27.2; -26.6
- O=C1C=CC(=O)C(c2ccncc2)=C1 + BrBr → O=C1C=C(c2ccncc2)C(=O)C(Br)C1Br: addition of bromine to the C=C bond; -19.8; -8.1
- O=C1C=CC(=O)C(c2ccncc2)=C1 + Cl → O=C1C=CC(=O)C(c2ccncc2)C1Cl: addition of hydrogen chloride to the C=C bond; -4.3; 6.8
- O=C1C=CC(=O)C(c2ccncc2)=C1 + O → O=C1C=CC(O)(O)C(c2ccncc2)=C1: hydration of the carbonyl group; -0.9; 10.7
- O=C1C=CC(=O)C(c2ccncc2)=C1 + Cl → O=C1C=CC(=O)C(Cl)(c2ccncc2)C1: addition of hydrogen chloride to the C=C bond; -4.6; 6.7
- O=C1C=CC(=O)C=C1 + [H][H] → O=C1C=CC(O)C=C1: hydrogenation of the C=O bond; -12.5; -4.7
- O=C1C=CC(=O)C=C1 + CO → COC1(O)C=CC(=O)C=C1: addition of methanol to the carbonyl group; -3.4; 8.6
- O=C1C=CC(=O)C=C1 + O → O=C1C=CC(O)(O)C=C1: hydration of the carbonyl group; 0.1; 11.0
- O=C1C=CC(=O)C=C1 + O → O=C1C=CC(=O)C(O)C1: addition of water to the C=C bond; -7.1; 3.3
- O=C1C=CC(=O)C=C1 + NO → O=C1C=CC(=NO)C=C1 + O: oxime formation; -16.6; -15.7
- O=C1C=CC(=O)C=C1 + CN → CN=C1C=CC(=O)C=C1 + O: imine formation with methylamine; -5.1; -5.0
- O=C1C=CC(=O)C=C1 + [H][H] → O=C1C=CC(=O)CC1: hydrogenation of the C=C bond; -24.8; -16.8
- O=C1C=CC(=O)C=C1 + C#N → N#CC1(O)C=CC(=O)C=C1: addition of hydrogen cyanide to the carbonyl group; -3.6; 6.4
- C#CC1C=CC=CC1=O + [H][H] → C=CC1C=CC=CC1=O: hydrogenation of the C#C bond to C=C; -43.6; -34.6
- C#CC1C=CC=CC1=O + BrBr → C#CC1C(=O)C=CC(Br)C1Br: addition of bromine to the C=C bond; -25.1; -13.5
- C#CC1C=CC=CC1=O + C → C#C + CC1C=CC=CC1=O: exchange of groups with methane; 2.3; 2.4
- C#CC1C=CC=CC1=O + ClCl → C#CC1(Cl)C=CC=CC1=O + Cl: chlorination of a saturated carbon; -24.8; -24.2
- C#CC1C=CC=CC1=O + CN → C#CC1C=CC=CC1=NC + O: imine formation with methylamine; -2.6; -1.2
- C#CC1C=CC=CC1=O + C#N → C#CC1C=CC=CC1(O)C#N: addition of hydrogen cyanide to the carbonyl group; -8.2; 3.3
- C#CC1C=CC=CC1=O + C=C → C#CC1C(=O)C2C=CC1CC2: Diels-Alder reaction with ethylene; -33.1; -19.2
- C#CC1C=CC=CC1=O + Cl → C#CC1C=CCC(Cl)C1=O: addition of hydrogen chloride to the C=C bond; -7.1; 3.6
- C=CC1C=CC=CC1=O + CO → C=CC1C=CC=CC1(O)OC: addition of methanol to the carbonyl group; -5.5; 7.7
- C=CC1C=CC=CC1=O + C=C → C=CC1C(=O)C2C=CC1CC2: Diels-Alder reaction with ethylene; -30.6; -16.6
- C=CC1C=CC=CC1=O + BrBr → C=CC1C=CC(Br)C(Br)C1=O: addition of bromine to the C=C bond; -19.9; -8.5
- C=CC1C=CC=CC1=O + Cl → C=CC1C(=O)C=CCC1Cl: addition of hydrogen chloride to the C=C bond; -11.2; -0.4
- C=CC1C=CC=CC1=O + C#N → C=CC1C=CC=CC1(O)C#N: addition of hydrogen cyanide to the carbonyl group; -7.0; 4.4
- C=CC1C=CC=CC1=O + O → C=CC1C=CC=CC1(O)O: hydration of the carbonyl group; -1.6; 10.1
- C=CC1C=CC=CC1=O + Br → C=CC1C(=O)C=CCC1Br: addition of hydrogen bromide to the C=C bond; -13.2; -2.3
- C=CC1C=CC=CC1=O + Br → O=C1C=CC=CC1CCBr: addition of hydrogen bromide to the C=C bond; -17.9; -6.9
- CC#CC1C=CC=CC1=O + NO → CC#CC1C=CC=CC1=NO + O: oxime formation; -12.3; -10.5
- CC#CC1C=CC=CC1=O + CN → CC#CC1C=CC=CC1=NC + O: imine formation with methylamine; -2.5; -1.1
- CC#CC1C=CC=CC1=O + ClCl → O=C1C=CC=CC1C#CCCl + Cl: chlorination of a saturated carbon; -24.2; -23.2
- CC#CC1C=CC=CC1=O + O → CC#CC1C=CC=CC1(O)O: hydration of the carbonyl group; -3.1; 8.6
- CC#CC1C=CC=CC1=O + BrBr → CC#CC1C=CC(Br)C(Br)C1=O: addition of bromine to the C=C bond; -20.6; -9.0
- CC#CC1C=CC=CC1=O + O → CC#CC1C=CCC(O)C1=O: addition of water to the C=C bond; -7.2; 4.3
- CC#CC1C=CC=CC1=O + [H][H] → CC#CC1C=CCCC1=O: hydrogenation of the C=C bond; -24.0; -15.3
- CC#CC1C=CC=CC1=O + CO → CC#CC1C=CC=CC1(O)OC: addition of methanol to the carbonyl group; -6.3; 6.8
- CC(=O)NC1C=CC=CC1=O + O → CC(=O)NC1C=CC(O)CC1=O: addition of water to the C=C bond; -5.1; 7.1
- CC(=O)NC1C=CC=CC1=O + CN → CN=C1C=CC=CC1NC(C)=O + O: imine formation with methylamine; -1.7; -0.6
- CC(=O)NC1C=CC=CC1=O + CO → COC1(O)C=CC=CC1NC(C)=O: addition of methanol to the carbonyl group; -7.1; 6.5
- CC(=O)NC1C=CC=CC1=O + C#N → CC(=O)NC1C=CC=CC1(O)C#N: addition of hydrogen cyanide to the carbonyl group; -8.6; 3.1
- CC(=O)NC1C=CC=CC1=O + ClCl → CC(=O)NC1(Cl)C=CC=CC1=O + Cl: chlorination of a saturated carbon; -27.8; -27.0
- CC(=O)NC1C=CC=CC1=O + Cl → CC(=O)NC1C=CCC(Cl)C1=O: addition of hydrogen chloride to the C=C bond; -6.8; 3.9
- CC(=O)NC1C=CC=CC1=O + [H][H] → CC(=O)NC1C=CCCC1=O: hydrogenation of the C=C bond; -23.7; -15.1
- CC(=O)NC1C=CC=CC1=O + O → CC(=O)O + NC1C=CC=CC1=O: hydrolysis of the C(=O)-N bond; 5.5; 4.0
- CC1C=CC=CC1=O + [H][H] → CC1C=CCCC1=O: hydrogenation of the C=C bond; -22.6; -13.9
- CC1C=CC=CC1=O + [H][H] → CC1CCC=CC1=O: hydrogenation of the C=C bond; -26.0; -17.1
- CC1C=CC=CC1=O + BrBr → CC1C(=O)C=CC(Br)C1Br: addition of bromine to the C=C bond; -25.4; -13.8
- CC1C=CC=CC1=O + [H][H] → CC1C=CC=CC1O: hydrogenation of the C=O bond; -10.2; -1.3
- CC1C=CC=CC1=O + CO → COC1(O)C=CC=CC1C: addition of methanol to the carbonyl group; -3.7; 9.7
- CC1C=CC=CC1=O + Cl → CC1C(=O)C=CCC1Cl: addition of hydrogen chloride to the C=C bond; -12.2; -1.3
- CC1C=CC=CC1=O + O → CC1CC(O)C=CC1=O: addition of water to the C=C bond; -6.3; 5.0
- CC1C=CC=CC1=O + ClCl → O=C1C=CC=CC1CCl + Cl: chlorination of a saturated carbon; -27.8; -27.2
- CCC1C=CC=CC1=O + C → CC + CC1C=CC=CC1=O: exchange of groups with methane; 3.0; 2.0
- CCC1C=CC=CC1=O + Br → CCC1CC(Br)C=CC1=O: addition of hydrogen bromide to the C=C bond; -13.1; -2.3
- CCC1C=CC=CC1=O + [H][H] → CCC1C=CC=CC1O: hydrogenation of the C=O bond; -9.8; -0.9
- CCC1C=CC=CC1=O + Cl → CCC1C(=O)C=CCC1Cl: addition of hydrogen chloride to the C=C bond; -11.8; -0.6
- CCC1C=CC=CC1=O + C#N → CCC1C=CC=CC1(O)C#N: addition of hydrogen cyanide to the carbonyl group; -4.5; 6.8
- CCC1C=CC=CC1=O + ClCl → CC(Cl)C1C=CC=CC1=O + Cl: chlorination of a saturated carbon; -31.2; -30.4
- CCC1C=CC=CC1=O + Br → CCC1C(=O)C=CCC1Br: addition of hydrogen bromide to the C=C bond; -13.6; -2.4
- CCC1C=CC=CC1=O + Cl → CCC1CC(Cl)C=CC1=O: addition of hydrogen chloride to the C=C bond; -10.4; 0.3